# Calculated bonds broken and formed (isolated molecules, 298.15 K, bond dissociation enthalpies in kJ/mol, from a machine-learned potential, ±3 kJ/mol)

COc1c[nH]c2cc(C(N)=O)ccc12 + ammonia (N) -> COc1c[nH]c2cc(N)ccc12 + formamide (NC=O): ΔH 50.7 kJ/mol
  broken: C-C in COc1c[nH]c2cc(C(N)=O)ccc12 426.5, N-H in ammonia (N) 448.6
  formed: C-N in COc1c[nH]c2cc(N)ccc12 431.8, C-H in formamide (NC=O) 392.6